Bond strengths (computed, isolated molecules, 298.15 K, machine-learned potential, ±0.6 kcal/mol)

Cc1cocc1Cc1ccccc1

bond	radicals formed	bond dissociation enthalpy (kcal/mol)
C-H	Cc1cocc1[CH]c1ccccc1 + [H]	82.4
C-H	[CH2]c1cocc1Cc1ccccc1 + [H]	90.7
C-C	[CH2]c1cocc1C + [c]1ccccc1	91.6
C-C	Cc1[c]coc1 + [CH2]c1ccccc1	98.4
C-C	[CH3] + [c]1cocc1Cc1ccccc1	111.1
C-H	Cc1cocc1Cc1c[c]ccc1 + [H]	112.5
C-H	Cc1cocc1Cc1[c]cccc1 + [H]	112.5
C-H	Cc1cocc1Cc1cc[c]cc1 + [H]	112.9
C-H	Cc1co[c]c1Cc1ccccc1 + [H]	119.5
C-H	Cc1[c]occ1Cc1ccccc1 + [H]	119.6

CC(C)CC=Cc1cccc(F)c1

bond	radicals formed	bond dissociation enthalpy (kcal/mol)
C-C	C[CH]C + [CH2]C=Cc1cccc(F)c1	69.2
C-H	CC(C)[CH]C=Cc1cccc(F)c1 + [H]	80.6
C-C	[CH3] + C[CH]CC=Cc1cccc(F)c1	88.9
C-H	C[C](C)CC=Cc1cccc(F)c1 + [H]	97.2
C-H	[CH2]C(C)CC=Cc1cccc(F)c1 + [H]	101.7
C-C	[CH2]C(C)C + [CH]=Cc1cccc(F)c1	101.7
C-H	CC(C)CC=[C]c1cccc(F)c1 + [H]	104.2
C-H	CC(C)C[C]=Cc1cccc(F)c1 + [H]	107.7
C-H	CC(C)CC=Cc1c[c]cc(F)c1 + [H]	113.1
C-H	CC(C)CC=Cc1[c]ccc(F)c1 + [H]	113.6
C-H	CC(C)CC=Cc1[c]c(F)ccc1 + [H]	114.6
C-H	CC(C)CC=Cc1cc[c]c(F)c1 + [H]	115.5
C-C	[CH]=CCC(C)C + Fc1c[c]ccc1	117.2
C-F	CC(C)CC=Cc1c[c]ccc1 + [F]	126.6

CC(=O)NCC(O)CC(C)(C)C

bond	radicals formed	bond dissociation enthalpy (kcal/mol)
C-C	[CH2]NC(C)=O + CC(C)(C)C[CH]O	81.1
C-C	CC(=O)NC[CH]O + [CH2]C(C)(C)C	82.7
C-C	[CH2]C(O)CNC(C)=O + C[C](C)C	85.7
C-C	C[C](C)CC(O)CNC(C)=O + [CH3]	85.7
C-C	[CH3] + CC(C)(C)CC(O)CN[C]=O	89.4
C-H	CC(=O)NC[C](O)CC(C)(C)C + [H]	90.2
C-H	CC(=O)N[CH]C(O)CC(C)(C)C + [H]	93.8
C-O	CC(=O)NC[CH]CC(C)(C)C + [OH]	96.0
C-N	C[C]=O + CC(C)(C)CC(O)C[NH]	96.0
C-N	CC([NH])=O + [CH2]C(O)CC(C)(C)C	98.4
C-H	[CH2]C(=O)NCC(O)CC(C)(C)C + [H]	98.5
C-H	CC(=O)NCC(O)[CH]C(C)(C)C + [H]	99.0
C-H	[CH2]C(C)(C)CC(O)CNC(C)=O + [H]	101.7
O-H	CC(=O)NCC([O])CC(C)(C)C + [H]	105.8
N-H	CC(=O)[N]CC(O)CC(C)(C)C + [H]	106.7

CN1CCC2CCCSCCC2CC1

bond	radicals formed	bond dissociation enthalpy (kcal/mol)
C-N	[CH3] + C1CSCCC2CC[N]CCC2C1	78.8
C-H	CN1[CH]CC2CCSCCCC2CC1 + [H]	89.9
C-H	CN1CC[C]2CCSCCCC2CC1 + [H]	90.5
C-H	CN1CC[C]2CCCSCCC2CC1 + [H]	90.8
C-H	CN1[CH]CC2CCCSCCC2CC1 + [H]	91.3
C-H	CN1CCC2C[CH]SCCCC2CC1 + [H]	91.4
C-H	[CH2]N1CCC2CCCSCCC2CC1 + [H]	93.2
C-H	CN1CCC2CC[CH]SCCC2CC1 + [H]	93.7
C-H	CN1CCC2[CH]CCSCCC2CC1 + [H]	94.7
C-H	CN1CCC2[CH]CSCCCC2CC1 + [H]	95.3
C-H	CN1C[CH]C2CCCSCCC2CC1 + [H]	95.5
C-H	CN1CCC2C[CH]CSCCC2CC1 + [H]	96.2
C-H	CN1C[CH]C2CCSCCCC2CC1 + [H]	97.2